# Bond dissociation enthalpies, calculated (isolated molecules, 298.15 K, some bonds left out, from a machine-learned potential, ±2 kJ/mol)

## CC(=O)COC(=O)C(O)NC(C)=O

bond,radicals formed,bond dissociation enthalpy (kJ/mol)
C-H,CC(=O)COC(=O)[C](O)NC(C)=O + [H],327
C-O,CC(=O)COC(=O)[CH]NC(C)=O + [OH],338
C-C,C[C]=O + [CH2]OC(=O)C(O)NC(C)=O,338
C-N,CC(=O)COC(=O)[CH]O + CC([NH])=O,345
C-O,[CH2]C(C)=O + CC(=O)NC(O)C([O])=O,346
C-C,CC(=O)CO[C]=O + CC(=O)N[CH]O,357
C-C,[CH3] + CC(=O)NC(O)C(=O)OC[C]=O,357
C-C,CC(=O)COC(=O)C(O)N[C]=O + [CH3],374
C-H,CC(=O)[CH]OC(=O)C(O)NC(C)=O + [H],390
C-H,[CH2]C(=O)COC(=O)C(O)NC(C)=O + [H],400
C-N,CC(=O)COC(=O)C([NH])O + C[C]=O,405
C-H,[CH2]C(=O)NC(O)C(=O)OCC(C)=O + [H],412
C-O,CC(=O)C[O] + CC(=O)NC(O)[C]=O,417
N-H,CC(=O)COC(=O)C(O)[N]C(C)=O + [H],454
O-H,CC(=O)COC(=O)C([O])NC(C)=O + [H],454

## NCC1CSCS1

bond,radicals formed,bond dissociation enthalpy (kJ/mol)
C-C,[CH2]N + [CH]1CSCS1,313
C-N,[NH2] + [CH2]C1CSCS1,356
C-H,NCC1CS[CH]S1 + [H],361
C-H,N[CH]C1CSCS1 + [H],378
C-H,NCC1[CH]SCS1 + [H],379
C-H,NC[C]1CSCS1 + [H],385
N-H,[NH]CC1CSCS1 + [H],415

## O=C(O)c1cc(C2CC2)no1

bond,radicals formed,bond dissociation enthalpy (kJ/mol)
C-H,O=C(O)c1cc([C]2CC2)no1 + [H],428
C-C,O=[C]O + [c]1cc(C2CC2)no1,454
C-H,O=C(O)c1cc(C2[CH]C2)no1 + [H],458
C-O,O=[C]c1cc(C2CC2)no1 + [OH],459
O-H,[O]C(=O)c1cc(C2CC2)no1 + [H],466
C-C,O=C(O)c1c[c]no1 + [CH]1CC1,502
C-H,O=C(O)c1[c]c(C2CC2)no1 + [H],510

## CN(CC(=O)O)C(=O)CCN

bond,radicals formed,bond dissociation enthalpy (kJ/mol)
C-C,[CH2]C(=O)N(C)CC(=O)O + [CH2]N,338
C-C,[CH2]N(C)C(=O)CCN + O=[C]O,351
C-N,C[N]C(=O)CCN + [CH2]C(=O)O,359
C-H,CN([CH]C(=O)O)C(=O)CCN + [H],361
C-N,[CH2]CC(=O)N(C)CC(=O)O + [NH2],368
C-C,CN([C]=O)CC(=O)O + [CH2]CN,372
C-N,[CH3] + NCCC(=O)[N]CC(=O)O,378
C-N,C[N]CC(=O)O + NCC[C]=O,382
C-H,CN(CC(=O)O)C(=O)C[CH]N + [H],386
C-H,[CH2]N(CC(=O)O)C(=O)CCN + [H],391
C-H,CN(CC(=O)O)C(=O)[CH]CN + [H],400
N-H,CN(CC(=O)O)C(=O)CC[NH] + [H],423
C-O,CN(C[C]=O)C(=O)CCN + [OH],456

## Nc1c[nH]c(O)n1

bond,radicals formed,bond dissociation enthalpy (kJ/mol)
O-H,Nc1c[nH]c([O])n1 + [H],292
N-H,NC1=C[N]C(O)=N1 + [H],317
N-H,[NH]c1c[nH]c(O)n1 + [H],350
C-N,[NH2] + Oc1n[c]c[nH]1,454
C-H,Nc1[c][nH]c(O)n1 + [H],455
C-O,Nc1c[nH][c]n1 + [OH],499

## N#CCNC(=O)CC(=O)O

bond,radicals formed,bond dissociation enthalpy (kJ/mol)
C-H,N#C[CH]NC(=O)CC(=O)O + [H],355
C-C,N#CCN[C]=O + [CH2]C(=O)O,359
C-N,[CH2]C#N + [NH]C(=O)CC(=O)O,367
C-C,[CH2]C(=O)NCC#N + O=[C]O,375
C-H,N#CCNC(=O)[CH]C(=O)O + [H],390
C-N,N#CC[NH] + O=[C]CC(=O)O,418
N-H,N#CC[N]C(=O)CC(=O)O + [H],459
C-O,N#CCNC(=O)C[C]=O + [OH],464
C-C,[C]#N + [CH2]NC(=O)CC(=O)O,464
O-H,N#CCNC(=O)CC([O])=O + [H],471